**Electron affinities of radicals (calculated, isolated molecules, 298.15 K, machine-learned potential, ±0.4 kcal/mol)**

| radical | anion | electron affinity (kcal/mol) |
| --- | --- | --- |
| [O]N1C=CCC1 | [O-]N1C=CCC1 | 14.1 |
| [S]N1C=CCC1 | [S-]N1C=CCC1 | 31.8 |
| [C]#CC1COC1=O | [C-]#CC1COC1=O | 80.4 |
| C#C[C]1COC1=O | C#C[C-]1COC1=O | 52.6 |
| [C]#CCC1COC1=O | [C-]#CCC1COC1=O | 78.1 |
| C#CC[C]1COC1=O | C#CC[C-]1COC1=O | 45.8 |
| C=C[C]1COC1=O | C=C[C-]1COC1=O | 46.1 |
| C=CC[C]1COC1=O | C=CC[C-]1COC1=O | 43.4 |